**Molecules in contact, computed (isolated molecules, best geometry found, against the relaxed molecules far apart, from a machine-learned potential, ±0.4 kJ/mol)**

| pair | energy gained on contact (kJ/mol) |
| --- | --- |
| CCO (ethanol) with ClCl (chlorine) | 16.7 |
| C=NCC#N with N (ammonia) | 20.8 |
| C#CN with Cl (hydrogen chloride) | 21.8 |
| N[C@@H](O)CF with COC (dimethyl ether) | 28.6 |